**Computed reaction enthalpies from bond strengths (gas phase, 298.15 K, bond dissociation enthalpies in kcal/mol, ±0.6 kcal/mol)**

COC1CN(Cc2ccccc2)CCO1 + chloromethane, CCl → methane, C + COC1CN(Cc2ccc(Cl)cc2)CCO1; broken H-C in COC1CN(Cc2ccccc2)CCO1 112.8, C-Cl in chloromethane, CCl 83.6; formed H-C in methane, C 104.7, C-Cl in COC1CN(Cc2ccc(Cl)cc2)CCO1 97.2; ΔH 196.4 - 201.9 = -5.5 kcal/mol